Computed enthalpies of isomers (gas phase, 298.15 K)

C6H11BrO2 (±0.19 kcal/mol)

| isomer | ΔH relative to the lowest isomer listed (kcal/mol) |
| --- | --- |
| C=CC[C@H](O)[C@H](O)CBr | 0.0 |
| C=CC[C@H](O)[C@@H](O)CBr | 0.5 |

C5H7BF2O4 (±0.5 kcal/mol)

| isomer | ΔH relative to the lowest isomer listed (kcal/mol) |
| --- | --- |
| O=C(CCC(=O)C(F)F)B(O)O | 0.0 |
| O=C(/C=C/[C@H](O)C(F)F)B(O)O | 8.5 |

C12H13FO3 (±0.3 kcal/mol)

| isomer | ΔH relative to the lowest isomer listed (kcal/mol) |
| --- | --- |
| O=C(/C=C/CCO)OCc1ccc(F)cc1 | 0.0 |
| O=C(/C=C\CCO)OCc1ccc(F)cc1 | 2.1 |

C16H15F (±0.3 kcal/mol)

| isomer | ΔH relative to the lowest isomer listed (kcal/mol) |
| --- | --- |
| Fc1cccc(/C=C/CCc2ccccc2)c1 | 0.0 |
| Fc1cccc(/C=C\CCc2ccccc2)c1 | 0.8 |

C4H4ClNO3 (±0.19 kcal/mol)

| isomer | ΔH relative to the lowest isomer listed (kcal/mol) |
| --- | --- |
| O=C(O)[C@H]1C(=O)N[C@@H]1Cl | 0.0 |
| O=C(O)[C@H]1C(=O)N[C@H]1Cl | 3.0 |

C3H8O3S (±0.17 kcal/mol)

| isomer | ΔH relative to the lowest isomer listed (kcal/mol) |
| --- | --- |
| C[C@H](OO)[S@@](C)=O | 0.0 |
| C[C@H](OO)[S@](C)=O | 0.7 |

C10H9N5O2S (±0.3 kcal/mol)

| isomer | ΔH relative to the lowest isomer listed (kcal/mol) |
| --- | --- |
| NS(=O)(=O)c1nccc(/C=N/c2ccccn2)n1 | 0.0 |
| NS(=O)(=O)c1nccc(/C=N\c2ccccn2)n1 | 4.0 |

C8H8N6O2S2 (±0.3 kcal/mol)

| isomer | ΔH relative to the lowest isomer listed (kcal/mol) |
| --- | --- |
| CC(=O)/C(=N/O)c1n[nH]nc1SCc1cnsn1 | 0.0 |
| CC(=O)/C(=N\O)c1n[nH]nc1SCc1cnsn1 | 1.6 |